## Vibrations, calculated (isolated molecules, harmonic)

### C/C(=C/CN)c1ccc(N)cc1, C10H14N2

Harmonic vibrations (cm^-1): 33, 70, 88, 152, 157, 195, 210, 253, 273, 286, 357, 371, 402, 417, 482, 512, 570, 580, 634, 655, 699, 745, 823, 831, 846, 851, 873, 934, 957, 975, 1030, 1037, 1041, 1066, 1092, 1106, 1145, 1150, 1178, 1200, 1244, 1305, 1310, 1331, 1354, 1380, 1415, 1426, 1460, 1488, 1498, 1512, 1558, 1623, 1655, 1656, 1673, 1709, 3016, 3031, 3053, 3092, 3125, 3146, 3168, 3169, 3187, 3189, 3498, 3566, 3586, 3668
Zero-point energy: 140.6 kcal/mol
Entropy at 298.15 K (vibrations below 60 cm^-1 counted as 60): 454.9 J/(mol K)
Rotational constants (GHz): 1.612, 0.521, 0.443

### C/C(=C/CO)CN, C5H11NO

Harmonic vibrations (cm^-1): 73, 127, 172, 212, 228, 266, 331, 366, 449, 532, 627, 721, 783, 860, 887, 944, 993, 1046, 1057, 1060, 1076, 1119, 1163, 1212, 1276, 1322, 1353, 1385, 1418, 1431, 1488, 1493, 1497, 1513, 1533, 1651, 1714, 2997, 3014, 3022, 3076, 3079, 3105, 3128, 3154, 3486, 3573, 3624
Zero-point energy: 101.0 kcal/mol
Entropy at 298.15 K (vibrations below 60 cm^-1 counted as 60): 369.9 J/(mol K)
Rotational constants (GHz): 3.442, 2.072, 1.476

### C/C(=C\CO)c1ccco1, C8H10O2

Harmonic vibrations (cm^-1): 46, 73, 95, 150, 160, 216, 299, 328, 376, 418, 481, 525, 606, 670, 690, 750, 817, 872, 880, 899, 920, 956, 993, 1036, 1043, 1066, 1095, 1119, 1140, 1192, 1215, 1258, 1305, 1350, 1380, 1414, 1423, 1444, 1493, 1499, 1525, 1534, 1611, 1703, 3043, 3053, 3095, 3102, 3158, 3174, 3260, 3271, 3292, 3832
Zero-point energy: 103.4 kcal/mol
Entropy at 298.15 K (vibrations below 60 cm^-1 counted as 60): 413.6 J/(mol K)
Rotational constants (GHz): 3.103, 0.710, 0.600

### C/C(=C\Cc1ccccc1)N(C)C, C12H17N

Harmonic vibrations (cm^-1): 16, 32, 54, 90, 168, 177, 211, 242, 254, 294, 311, 366, 396, 412, 442, 469, 480, 538, 565, 597, 629, 710, 740, 751, 802, 855, 861, 909, 925, 967, 988, 1004, 1018, 1038, 1050, 1061, 1080, 1098, 1113, 1126, 1171, 1174, 1182, 1198, 1216, 1241, 1268, 1296, 1340, 1359, 1369, 1388, 1431, 1446, 1474, 1480, 1487, 1491, 1499, 1508, 1511, 1518, 1530, 1531, 1631, 1651, 1698, 2962, 2966, 3040, 3043, 3078, 3085, 3093, 3106, 3131, 3149, 3152, 3167, 3174, 3185, 3190, 3192, 3204
Zero-point energy: 165.6 kcal/mol
Entropy at 298.15 K (vibrations below 60 cm^-1 counted as 60): 474.6 J/(mol K)
Rotational constants (GHz): 1.934, 0.352, 0.344

### C/C(=C/Cc1ccccc1)[S@@](C)=O, C11H14OS

Harmonic vibrations (cm^-1): 12, 36, 63, 72, 134, 161, 198, 205, 224, 257, 310, 327, 362, 411, 428, 480, 493, 510, 581, 622, 628, 692, 712, 762, 805, 861, 884, 904, 940, 952, 967, 989, 1001, 1006, 1018, 1050, 1068, 1082, 1099, 1108, 1137, 1173, 1199, 1227, 1239, 1322, 1326, 1333, 1350, 1368, 1411, 1455, 1468, 1484, 1487, 1492, 1499, 1532, 1633, 1652, 1698, 3040, 3044, 3050, 3108, 3111, 3133, 3137, 3152, 3156, 3166, 3169, 3186, 3195, 3208
Zero-point energy: 139.7 kcal/mol
Entropy at 298.15 K (vibrations below 60 cm^-1 counted as 60): 485.3 J/(mol K)
Rotational constants (GHz): 1.411, 0.397, 0.355

### C/C(=C\Cc1ccccc1)c1ccc(C)cc1, C17H18

Harmonic vibrations (cm^-1): 12, 20, 28, 32, 54, 84, 125, 162, 207, 223, 256, 316, 324, 348, 379, 410, 414, 432, 485, 504, 551, 562, 591, 629, 651, 702, 710, 731, 761, 810, 818, 837, 852, 858, 893, 923, 932, 964, 969, 986, 987, 1004, 1008, 1019, 1037, 1050, 1058, 1064, 1081, 1096, 1121, 1137, 1172, 1198, 1201, 1208, 1226, 1245, 1292, 1306, 1325, 1337, 1342, 1363, 1380, 1416, 1417, 1441, 1481, 1488, 1495, 1496, 1501, 1506, 1532, 1554, 1612, 1633, 1652, 1662, 1701, 3037, 3037, 3042, 3096, 3099, 3104, 3127, 3144, 3148, 3167, 3168, 3169, 3170, 3185, 3191, 3194, 3194, 3206
Zero-point energy: 187.1 kcal/mol
Entropy at 298.15 K (vibrations below 60 cm^-1 counted as 60): 536.8 J/(mol K)
Rotational constants (GHz): 1.078, 0.190, 0.175